Computed reaction enthalpies from bond strengths (gas phase, 298.15 K, bond dissociation enthalpies in kJ/mol, machine-learned potential, ±2 kJ/mol)

CC#CC=C=CBr + hydrogen, [H][H] → C=C=CC#CC + hydrogen bromide, Br: ΔH -67.2 kJ/mol
  broken: C-Br in CC#CC=C=CBr 216.8, H-H in hydrogen, [H][H] 435.4
  formed: C-H in C=C=CC#CC 354.7, Br-H in hydrogen bromide, Br 364.7

OCCc1nnco1 + hydrogen fluoride, F → OCF + Cc1nnco1: ΔH 26.9 kJ/mol
  broken: C-C in OCCc1nnco1 332.9, F-H in hydrogen fluoride, F 570.3
  formed: C-F in OCF 487.8, C-H in Cc1nnco1 388.5

COCC#CCC(C)C + bromine, BrBr → COCC#CCBr + CC(C)Br: ΔH -19.8 kJ/mol
  broken: C-C in COCC#CCC(C)C 324.4, Br-Br in bromine, BrBr 192.5
  formed: C-Br in COCC#CCBr 238.9, C-Br in CC(C)Br 297.8

CSCN(C)C + ammonia, N → CSC(N)N(C)C + hydrogen, [H][H]: ΔH 58.2 kJ/mol
  broken: C-H in CSCN(C)C 374.4, N-H in ammonia, N 448.6
  formed: C-N in CSC(N)N(C)C 329.4, H-H in hydrogen, [H][H] 435.4

CC(=O)Nc1ccccc1S(N)(=O)=O + methane, C → N-methylacetamide, CNC(C)=O + NS(=O)(=O)c1ccccc1: ΔH 40.8 kJ/mol
  broken: N-C in CC(=O)Nc1ccccc1S(N)(=O)=O 475.2, C-H in methane, C 438.0
  formed: N-C in N-methylacetamide, CNC(C)=O 394.4, C-H in NS(=O)(=O)c1ccccc1 478.0